## Bond dissociation enthalpy by substituent (calculated, gas phase, 298.15 K, ±0.5 kcal/mol)

{"substituent": "H", "molecule": "CN(C)C(=O)Cc1ccc(C#N)cc1", "product": "[CH2]N(C)C(=O)Cc1ccc(C#N)cc1 + [H]", "bond_dissociation_enthalpy_kcal_per_mol": 92.5}
{"substituent": "dimethylphosphino", "molecule": "CN(CP(C)C)C(=O)Cc1ccc(C#N)cc1", "product": "[CH2]N(CP(C)C)C(=O)Cc1ccc(C#N)cc1 + [H]", "bond_dissociation_enthalpy_kcal_per_mol": 92.8}
{"substituent": "methylthio", "molecule": "CSCN(C)C(=O)Cc1ccc(C#N)cc1", "product": "[CH2]N(CSC)C(=O)Cc1ccc(C#N)cc1 + [H]", "bond_dissociation_enthalpy_kcal_per_mol": 93.7}
{"substituent": "oxiranyl", "molecule": "CN(CC1CO1)C(=O)Cc1ccc(C#N)cc1", "product": "[CH2]N(CC1CO1)C(=O)Cc1ccc(C#N)cc1 + [H]", "bond_dissociation_enthalpy_kcal_per_mol": 93.8}
{"substituent": "propynyl", "molecule": "CC#CCN(C)C(=O)Cc1ccc(C#N)cc1", "product": "[CH2]N(CC#CC)C(=O)Cc1ccc(C#N)cc1 + [H]", "bond_dissociation_enthalpy_kcal_per_mol": 94.2}
{"substituent": "cyano", "molecule": "CN(CC#N)C(=O)Cc1ccc(C#N)cc1", "product": "[CH2]N(CC#N)C(=O)Cc1ccc(C#N)cc1 + [H]", "bond_dissociation_enthalpy_kcal_per_mol": 94.5}
{"substituent": "bromo", "molecule": "CN(CBr)C(=O)Cc1ccc(C#N)cc1", "product": "[CH2]N(CBr)C(=O)Cc1ccc(C#N)cc1 + [H]", "bond_dissociation_enthalpy_kcal_per_mol": 96.1}

{"substituent": "isopropyl", "molecule": "CC(C)c1ccccc1Cl", "product": "CC(C)c1ccc[c]c1Cl + [H]", "bond_dissociation_enthalpy_kcal_per_mol": 113.6}
{"substituent": "tert-butyl", "molecule": "CC(C)(C)c1ccccc1Cl", "product": "CC(C)(C)c1ccc[c]c1Cl + [H]", "bond_dissociation_enthalpy_kcal_per_mol": 113.7}
{"substituent": "dimethylamino", "molecule": "CN(C)c1ccccc1Cl", "product": "CN(C)c1ccc[c]c1Cl + [H]", "bond_dissociation_enthalpy_kcal_per_mol": 113.8}
{"substituent": "methylthio", "molecule": "CSc1ccccc1Cl", "product": "CSc1ccc[c]c1Cl + [H]", "bond_dissociation_enthalpy_kcal_per_mol": 113.9}
{"substituent": "mercapto", "molecule": "Sc1ccccc1Cl", "product": "Sc1ccc[c]c1Cl + [H]", "bond_dissociation_enthalpy_kcal_per_mol": 114.0}
{"substituent": "amino", "molecule": "Nc1ccccc1Cl", "product": "Nc1ccc[c]c1Cl + [H]", "bond_dissociation_enthalpy_kcal_per_mol": 114.0}
{"substituent": "hydroxymethyl", "molecule": "OCc1ccccc1Cl", "product": "OCc1ccc[c]c1Cl + [H]", "bond_dissociation_enthalpy_kcal_per_mol": 114.1}
{"substituent": "phenyl", "molecule": "Clc1ccccc1-c1ccccc1", "product": "Clc1[c]cccc1-c1ccccc1 + [H]", "bond_dissociation_enthalpy_kcal_per_mol": 114.1}
{"substituent": "ethyl", "molecule": "CCc1ccccc1Cl", "product": "CCc1ccc[c]c1Cl + [H]", "bond_dissociation_enthalpy_kcal_per_mol": 114.1}
{"substituent": "benzyl", "molecule": "Clc1ccccc1Cc1ccccc1", "product": "Clc1[c]cccc1Cc1ccccc1 + [H]", "bond_dissociation_enthalpy_kcal_per_mol": 114.1}
{"substituent": "cyclopropyl", "molecule": "Clc1ccccc1C1CC1", "product": "Clc1[c]cccc1C1CC1 + [H]", "bond_dissociation_enthalpy_kcal_per_mol": 114.2}
{"substituent": "methoxy", "molecule": "COc1ccccc1Cl", "product": "COc1ccc[c]c1Cl + [H]", "bond_dissociation_enthalpy_kcal_per_mol": 114.2}
{"substituent": "bromo", "molecule": "Clc1ccccc1Br", "product": "Clc1[c]cccc1Br + [H]", "bond_dissociation_enthalpy_kcal_per_mol": 114.2}
{"substituent": "aminomethyl", "molecule": "NCc1ccccc1Cl", "product": "NCc1ccc[c]c1Cl + [H]", "bond_dissociation_enthalpy_kcal_per_mol": 114.2}
{"substituent": "hydroxy", "molecule": "Oc1ccccc1Cl", "product": "Oc1ccc[c]c1Cl + [H]", "bond_dissociation_enthalpy_kcal_per_mol": 114.2}
{"substituent": "methyl", "molecule": "Cc1ccccc1Cl", "product": "Cc1ccc[c]c1Cl + [H]", "bond_dissociation_enthalpy_kcal_per_mol": 114.2}
{"substituent": "acetamido", "molecule": "CC(=O)Nc1ccccc1Cl", "product": "CC(=O)Nc1ccc[c]c1Cl + [H]", "bond_dissociation_enthalpy_kcal_per_mol": 114.2}
{"substituent": "carbamoyl", "molecule": "NC(=O)c1ccccc1Cl", "product": "NC(=O)c1ccc[c]c1Cl + [H]", "bond_dissociation_enthalpy_kcal_per_mol": 114.3}
{"substituent": "chloro", "molecule": "Clc1ccccc1Cl", "product": "Clc1[c]cccc1Cl + [H]", "bond_dissociation_enthalpy_kcal_per_mol": 114.3}
{"substituent": "acetyl", "molecule": "CC(=O)c1ccccc1Cl", "product": "CC(=O)c1ccc[c]c1Cl + [H]", "bond_dissociation_enthalpy_kcal_per_mol": 114.3}
{"substituent": "methoxycarbonyl", "molecule": "COC(=O)c1ccccc1Cl", "product": "COC(=O)c1ccc[c]c1Cl + [H]", "bond_dissociation_enthalpy_kcal_per_mol": 114.4}
{"substituent": "H", "molecule": "Clc1ccccc1", "product": "Clc1[c]cccc1 + [H]", "bond_dissociation_enthalpy_kcal_per_mol": 114.5}
{"substituent": "acetoxy", "molecule": "CC(=O)Oc1ccccc1Cl", "product": "CC(=O)Oc1ccc[c]c1Cl + [H]", "bond_dissociation_enthalpy_kcal_per_mol": 114.5}
{"substituent": "ethynyl", "molecule": "C#Cc1ccccc1Cl", "product": "C#Cc1ccc[c]c1Cl + [H]", "bond_dissociation_enthalpy_kcal_per_mol": 114.5}
{"substituent": "fluoro", "molecule": "Fc1ccccc1Cl", "product": "Fc1ccc[c]c1Cl + [H]", "bond_dissociation_enthalpy_kcal_per_mol": 114.5}
{"substituent": "methylsulfonyl", "molecule": "CS(=O)(=O)c1ccccc1Cl", "product": "CS(=O)(=O)c1ccc[c]c1Cl + [H]", "bond_dissociation_enthalpy_kcal_per_mol": 114.6}
{"substituent": "carboxy", "molecule": "O=C(O)c1ccccc1Cl", "product": "O=C(O)c1ccc[c]c1Cl + [H]", "bond_dissociation_enthalpy_kcal_per_mol": 114.6}
{"substituent": "formyl", "molecule": "O=Cc1ccccc1Cl", "product": "O=Cc1ccc[c]c1Cl + [H]", "bond_dissociation_enthalpy_kcal_per_mol": 114.7}
{"substituent": "trifluoromethyl", "molecule": "FC(F)(F)c1ccccc1Cl", "product": "FC(F)(F)c1ccc[c]c1Cl + [H]", "bond_dissociation_enthalpy_kcal_per_mol": 114.8}
{"substituent": "nitro", "molecule": "O=[N+]([O-])c1ccccc1Cl", "product": "O=[N+]([O-])c1ccc[c]c1Cl + [H]", "bond_dissociation_enthalpy_kcal_per_mol": 114.9}
{"substituent": "cyano", "molecule": "N#Cc1ccccc1Cl", "product": "N#Cc1ccc[c]c1Cl + [H]", "bond_dissociation_enthalpy_kcal_per_mol": 115.0}

{"substituent": "hydroxymethyl", "molecule": "OCCCc1ccccc1", "product": "OCCCc1cc[c]cc1 + [H]", "bond_dissociation_enthalpy_kcal_per_mol": 112.5}
{"substituent": "aminomethyl", "molecule": "NCCCc1ccccc1", "product": "NCCCc1cc[c]cc1 + [H]", "bond_dissociation_enthalpy_kcal_per_mol": 112.8}
{"substituent": "acetyl", "molecule": "CC(=O)CCc1ccccc1", "product": "CC(=O)CCc1cc[c]cc1 + [H]", "bond_dissociation_enthalpy_kcal_per_mol": 112.8}
{"substituent": "carbamoyl", "molecule": "NC(=O)CCc1ccccc1", "product": "NC(=O)CCc1cc[c]cc1 + [H]", "bond_dissociation_enthalpy_kcal_per_mol": 112.8}
{"substituent": "cyclopropyl", "molecule": "c1ccc(CCC2CC2)cc1", "product": "[c]1ccc(CCC2CC2)cc1 + [H]", "bond_dissociation_enthalpy_kcal_per_mol": 112.8}
{"substituent": "phenyl", "molecule": "c1ccc(CCc2ccccc2)cc1", "product": "[c]1ccc(CCc2ccccc2)cc1 + [H]", "bond_dissociation_enthalpy_kcal_per_mol": 112.8}
{"substituent": "methoxycarbonyl", "molecule": "COC(=O)CCc1ccccc1", "product": "COC(=O)CCc1cc[c]cc1 + [H]", "bond_dissociation_enthalpy_kcal_per_mol": 112.8}
{"substituent": "benzyl", "molecule": "c1ccc(CCCc2ccccc2)cc1", "product": "[c]1ccc(CCCc2ccccc2)cc1 + [H]", "bond_dissociation_enthalpy_kcal_per_mol": 112.8}
{"substituent": "carboxy", "molecule": "O=C(O)CCc1ccccc1", "product": "O=C(O)CCc1cc[c]cc1 + [H]", "bond_dissociation_enthalpy_kcal_per_mol": 112.8}
{"substituent": "amino", "molecule": "NCCc1ccccc1", "product": "NCCc1cc[c]cc1 + [H]", "bond_dissociation_enthalpy_kcal_per_mol": 112.9}
{"substituent": "methylthio", "molecule": "CSCCc1ccccc1", "product": "CSCCc1cc[c]cc1 + [H]", "bond_dissociation_enthalpy_kcal_per_mol": 112.9}
{"substituent": "dimethylamino", "molecule": "CN(C)CCc1ccccc1", "product": "CN(C)CCc1cc[c]cc1 + [H]", "bond_dissociation_enthalpy_kcal_per_mol": 112.9}
{"substituent": "methyl", "molecule": "CCCc1ccccc1", "product": "CCCc1cc[c]cc1 + [H]", "bond_dissociation_enthalpy_kcal_per_mol": 112.9}
{"substituent": "tert-butyl", "molecule": "CC(C)(C)CCc1ccccc1", "product": "CC(C)(C)CCc1cc[c]cc1 + [H]", "bond_dissociation_enthalpy_kcal_per_mol": 112.9}
{"substituent": "isopropyl", "molecule": "CC(C)CCc1ccccc1", "product": "CC(C)CCc1cc[c]cc1 + [H]", "bond_dissociation_enthalpy_kcal_per_mol": 112.9}
{"substituent": "methoxy", "molecule": "COCCc1ccccc1", "product": "COCCc1cc[c]cc1 + [H]", "bond_dissociation_enthalpy_kcal_per_mol": 112.9}
{"substituent": "vinyl", "molecule": "C=CCCc1ccccc1", "product": "C=CCCc1cc[c]cc1 + [H]", "bond_dissociation_enthalpy_kcal_per_mol": 112.9}
{"substituent": "acetoxy", "molecule": "CC(=O)OCCc1ccccc1", "product": "CC(=O)OCCc1cc[c]cc1 + [H]", "bond_dissociation_enthalpy_kcal_per_mol": 112.9}
{"substituent": "ethynyl", "molecule": "C#CCCc1ccccc1", "product": "C#CCCc1cc[c]cc1 + [H]", "bond_dissociation_enthalpy_kcal_per_mol": 112.9}
{"substituent": "mercapto", "molecule": "SCCc1ccccc1", "product": "SCCc1cc[c]cc1 + [H]", "bond_dissociation_enthalpy_kcal_per_mol": 112.9}
{"substituent": "acetamido", "molecule": "CC(=O)NCCc1ccccc1", "product": "CC(=O)NCCc1cc[c]cc1 + [H]", "bond_dissociation_enthalpy_kcal_per_mol": 112.9}
{"substituent": "formyl", "molecule": "O=CCCc1ccccc1", "product": "O=CCCc1cc[c]cc1 + [H]", "bond_dissociation_enthalpy_kcal_per_mol": 113.0}
{"substituent": "hydroxy", "molecule": "OCCc1ccccc1", "product": "OCCc1cc[c]cc1 + [H]", "bond_dissociation_enthalpy_kcal_per_mol": 113.0}
{"substituent": "fluoro", "molecule": "FCCc1ccccc1", "product": "FCCc1cc[c]cc1 + [H]", "bond_dissociation_enthalpy_kcal_per_mol": 113.0}
{"substituent": "chloro", "molecule": "ClCCc1ccccc1", "product": "ClCCc1cc[c]cc1 + [H]", "bond_dissociation_enthalpy_kcal_per_mol": 113.0}
{"substituent": "bromo", "molecule": "BrCCc1ccccc1", "product": "BrCCc1cc[c]cc1 + [H]", "bond_dissociation_enthalpy_kcal_per_mol": 113.0}
{"substituent": "nitro", "molecule": "O=[N+]([O-])CCc1ccccc1", "product": "O=[N+]([O-])CCc1cc[c]cc1 + [H]", "bond_dissociation_enthalpy_kcal_per_mol": 113.0}
{"substituent": "trifluoromethyl", "molecule": "FC(F)(F)CCc1ccccc1", "product": "FC(F)(F)CCc1cc[c]cc1 + [H]", "bond_dissociation_enthalpy_kcal_per_mol": 113.1}
{"substituent": "cyano", "molecule": "N#CCCc1ccccc1", "product": "N#CCCc1cc[c]cc1 + [H]", "bond_dissociation_enthalpy_kcal_per_mol": 113.1}
{"substituent": "methylsulfonyl", "molecule": "CS(=O)(=O)CCc1ccccc1", "product": "CS(=O)(=O)CCc1cc[c]cc1 + [H]", "bond_dissociation_enthalpy_kcal_per_mol": 113.1}